Calculated isomers of C8H15NO3 (gas phase, 298.15 K, machine-learned potential, ±0.2 kcal/mol)

isomer: relative enthalpy (kcal/mol)
CO[C@H]1CCC[C@H](OC(C)=O)N1: 0.0
CO[C@H]1CCC[C@@H](OC(C)=O)N1: 2.4